A relaxed molecule: computed positions (Å); atoms in the order of the SMILES, hydrogens last

{"atoms": ["C", "C", "O", "N", "C", "O", "N", "C", "C", "N", "H", "H", "H", "H", "H", "H", "H"],
 "positions": [[-0.68, 2.458, -1.836], [-0.056, 1.332, -1.059], [1.081, 0.948, -1.266], [-0.863, 0.798, -0.082], [-0.59, -0.243, 0.824], [-1.452, -0.604, 1.595], [0.662, -0.748, 0.761], [1.004, -1.885, 1.574], [0.805, -3.166, 0.872], [0.668, -4.166, 0.31], [-0.182, 2.535, -2.796], [-0.527, 3.388, -1.288], [-1.748, 2.314, -1.98], [-1.802, 1.149, 0.014], [1.26, -0.418, 0.014], [0.375, -1.875, 2.461], [2.044, -1.817, 1.881]]}

Bonds of each atom but hydrogen, with their lengths:
C1: C2 1.504, H11 1.084, H12 1.090, H13 1.087
C2: C1 1.504, O3 1.218, N4 1.375
O3: C2 1.218
N4: C2 1.375, C5 1.407, H14 1.007
C5: N4 1.407, O6 1.212, N7 1.351
O6: C5 1.212
N7: C5 1.351, C8 1.439, H15 1.012
C8: N7 1.439, C9 1.474, H16 1.087, H17 1.086
C9: C8 1.474, N10 1.155
N10: C9 1.155

Double bonds: C2=O3, C5=O6
Triple bond: C9#N10

SMILES: CC(=O)NC(=O)NCC#N